Distorted molecules, computed positions (nm), relaxed positions (nm), forces (kJ/mol/nm, ±9) and work on the way back, half of force times distance (kJ/mol). Atoms in the order of the SMILES, hydrogens last

**C=C[C@@H](C=O)S/C=C\[C@H]1CO1**

21
positions, relaxed positions, forces, work
C 0.1808 -0.1558 0.2435 0.1656 -0.1660 0.2538 -7190 -1721 -223 62.3
C 0.0719 -0.0720 0.2236 0.0838 -0.0694 0.2125 3857 2864 -1641 35.8
C -0.0696 -0.1046 0.1763 -0.0605 -0.0926 0.1837 2482 3134 8663 62.2
C -0.1666 0.0238 0.2533 -0.1545 0.0045 0.2512 3149 1799 625 1.0
O -0.1196 0.1411 0.2850 -0.1203 0.1119 0.2945 -2818 -5732 -1604 77.1
S -0.0993 -0.0841 0.0232 -0.1027 -0.0805 0.0057 -809 2155 -7491 70.8
C -0.0356 0.0932 -0.0151 -0.0514 0.0841 -0.0269 -1222 -3131 -3717 45.8
C -0.0186 0.1254 -0.1505 -0.0018 0.1232 -0.1448 2266 -1300 3443 30.3
C 0.0242 0.0309 -0.2622 0.0251 0.0348 -0.2591 273 3445 7051 17.8
C 0.0004 0.0846 -0.3779 -0.0001 0.0797 -0.3964 -5173 1849 -12218 109.8
O 0.1297 0.0863 -0.3517 0.1326 0.0764 -0.3446 2530 -877 2139 15.6
H 0.1474 -0.2630 0.2620 0.1304 -0.2672 0.2685 1022 1088 -427 -12.4
H 0.2700 -0.1242 0.2731 0.2699 -0.1462 0.2735 3439 1231 841 -13.5
H 0.1118 0.0546 0.2031 0.1200 0.0316 0.1985 -1613 -3718 774 34.4
H -0.0916 -0.1993 0.2210 -0.0902 -0.1945 0.2091 -827 -594 -122 -1.3
H -0.2682 -0.0238 0.2563 -0.2601 -0.0272 0.2529 163 1458 238 -2.2
H -0.0627 0.1656 0.0534 -0.0679 0.1560 0.0524 -218 1242 1455 -6.1
H 0.0146 0.2285 -0.1530 0.0210 0.2281 -0.1597 -310 202 -909 2.0
H 0.0095 -0.0655 -0.2430 0.0228 -0.0718 -0.2394 289 -3810 504 14.8
H -0.0277 0.0020 -0.4647 -0.0216 0.0062 -0.4729 374 2080 1634 -1.2
H -0.0457 0.1869 -0.4062 -0.0403 0.1789 -0.4123 333 -1665 983 4.6

Sum of the work: 547.4 kJ/mol. Energy above the relaxed shape: 559.8 kJ/mol

**N#Cc1ccc(CC(=O)/C=C/O)cc1**

23
positions, relaxed positions, forces, work
N -0.0471 0.3451 -0.4111 -0.0468 0.3414 -0.4125 -84 -658 739 0.7
C -0.0590 0.2672 -0.3251 -0.0599 0.2650 -0.3265 42 462 -526 -0.2
C -0.0750 0.1707 -0.2193 -0.0753 0.1702 -0.2200 81 877 -243 -0.1
C -0.0880 0.2111 -0.0880 -0.0896 0.2147 -0.0883 -115 2483 -599 4.7
C -0.1063 0.1261 0.0135 -0.1036 0.1226 0.0142 96 -2814 1924 5.7
C -0.1037 -0.0145 -0.0144 -0.1038 -0.0145 -0.0126 -387 254 161 0.2
C -0.1170 -0.1132 0.1041 -0.1168 -0.1126 0.1011 340 763 -1484 2.5
C -0.0032 -0.0913 0.1981 -0.0028 -0.0951 0.2002 868 -348 2290 3.2
O -0.0222 -0.0532 0.3154 -0.0235 -0.0531 0.3124 193 -317 -1952 2.8
C 0.1320 -0.1300 0.1483 0.1313 -0.1294 0.1503 -924 727 760 1.3
C 0.2381 -0.1177 0.2297 0.2370 -0.1188 0.2319 -1931 640 1039 1.9
O 0.3614 -0.1452 0.2012 0.3646 -0.1464 0.2010 2289 -672 -1052 4.2
C -0.0896 -0.0569 -0.1493 -0.0895 -0.0576 -0.1443 -317 -942 3032 7.9
C -0.0776 0.0377 -0.2453 -0.0755 0.0336 -0.2480 637 -1668 -4251 9.8
H -0.0881 0.3170 -0.0705 -0.0893 0.3207 -0.0675 55 310 190 0.8
H -0.1149 0.1572 0.1201 -0.1140 0.1569 0.1163 9 -75 -1039 2.0
H -0.2084 -0.0992 0.1572 -0.2099 -0.0971 0.1554 -613 240 307 0.4
H -0.1152 -0.2145 0.0657 -0.1153 -0.2145 0.0621 118 -237 -57 0.1
H 0.1395 -0.1615 0.0467 0.1423 -0.1623 0.0477 210 -237 -543 0.1
H 0.2258 -0.0809 0.3338 0.2254 -0.0855 0.3340 -11 -315 -881 0.6
H 0.3733 -0.1755 0.1089 0.3702 -0.1745 0.1092 -276 259 745 0.7
H -0.0888 -0.1652 -0.1663 -0.0899 -0.1636 -0.1662 11 573 -312 0.4
H -0.0640 0.0017 -0.3541 -0.0648 -0.0001 -0.3500 -292 695 1751 3.1

Sum of the work: 52.8 kJ/mol. Energy above the relaxed shape: 53.3 kJ/mol